Acidities, computed (gas phase, 298.15 K, machine-learned potential, ±0.5 kcal/mol)

CCC1=CC(CC#N)C1:

ion formed	atom	deprotonation enthalpy (kcal/mol)
CCC1=CC([CH-]C#N)C1	C	372.6

COC(=O)C1C=CC1:

ion formed	atom	deprotonation enthalpy (kcal/mol)
COC(=O)[C-]1C=CC1	C	366.7

COC1=CC([N+](=O)[O-])C1:

ion formed	atom	deprotonation enthalpy (kcal/mol)
COC1=C[C-]([N+](=O)[O-])C1	C	360.0